# Enthalpies of isomers (computed, gas phase, 298.15 K, from a machine-learned potential, ±0.3 kcal/mol)

## C11H11N

isomer: ΔH relative to the lowest isomer listed (kcal/mol)
- CC#C[C@@H]1C=C[C@H](CC#N)C=C1: 44.0
- C1=CC(c2ccncc2)C=CC1: 4.4
- C1=CCN(c2ccccc2)C=C1: 5.2
- Nc1ccc(C2C=CC=C2)cc1: 0.0

## C16H21N3O

- C[C@H]1C[C@@]1(CC(=O)c1ccccc1)/N=N/[C@H]1CCCN1: 0.4
- C[C@H]1C[C@]1(CC(=O)c1ccccc1)/N=N/[C@@H]1CCCN1: 0.7
- C[C@H]1C[C@]1(CC(=O)c1ccccc1)/N=N/[C@H]1CCCN1: 0.0

## C16H18N2O2S2

- CS[C@H]1CC[C@](Sc2nccc3cnccc23)(C(C)=O)CO1: 1.3
- CS[C@H]1CC[C@@](Sc2nccc3cnccc23)(C(C)=O)CO1: 0.0

## C12H7N5O4S

- O=Cc1cc(/C=C/c2snnc2C(=O)Oc2ncon2)c[nH]1: 0.0
- O=Cc1cc(/C=C\c2snnc2C(=O)Oc2ncon2)c[nH]1: 3.9

## C17H32N2O2S

- CO[C@H]1CC[C@](S)(N(C)C)[C@@H](CC(=O)[C@@H]2CCCNCC2)C1: 4.3
- CO[C@H]1CC[C@](S)(N(C)C)[C@H](CC(=O)[C@@H]2CCCNCC2)C1: 0.3
- CO[C@H]1CC[C@](S)(N(C)C)[C@@H](CC(=O)[C@H]2CCCNCC2)C1: 3.0
- CO[C@H]1CC[C@](S)(N(C)C)[C@H](CC(=O)[C@H]2CCCNCC2)C1: 0.0

## C6H14S2

- CSCSCC(C)C: 8.0
- CSCCCCSC: 10.8
- CSSCC(C)(C)C: 0.0
- CC(C)(C)CSCS: 5.7
- CCCSSCCC: 2.2
- CCSSCC(C)C: 0.5